# Geometry (calculated, gas phase, Å, at the energy minimum)

## O=C(O)/C=C\C=N/Oc1ccccc1, C10H9NO3

Rotational constants (GHz): 3.163, 0.225, 0.210

23
C10H9NO3
O -3.870 2.455 -0.919
C -4.365 1.502 -0.372
O -5.697 1.385 -0.189
C -3.666 0.324 0.184
C -2.336 0.130 0.161
C -1.358 1.044 -0.407
N -0.087 0.851 -0.453
O 0.271 -0.372 0.102
C 1.638 -0.574 0.111
C 2.570 0.373 -0.287
C 3.922 0.046 -0.214
C 4.336 -1.198 0.245
C 3.383 -2.132 0.639
C 2.031 -1.825 0.573
H -6.092 2.177 -0.574
H -4.305 -0.420 0.636
H -1.949 -0.778 0.600
H -1.680 1.978 -0.838
H 2.246 1.337 -0.641
H 4.654 0.779 -0.523
H 5.388 -1.437 0.297
H 3.689 -3.104 0.998
H 1.277 -2.539 0.872

## O=C(O)/C=C\C=N\Oc1ccccc1, C10H9NO3

Rotational constants (GHz): 3.001, 0.220, 0.205

23
C10H9NO3
O 0.761 3.168 2.882
C -0.204 2.924 3.564
O -0.496 3.627 4.678
C -1.210 1.869 3.340
C -1.192 1.002 2.313
C -0.204 0.935 1.256
N -0.382 0.012 0.379
O 0.632 0.060 -0.562
C 0.511 -0.903 -1.544
C 1.523 -0.877 -2.497
C 1.505 -1.799 -3.533
C 0.484 -2.742 -3.618
C -0.517 -2.750 -2.656
C -0.517 -1.832 -1.608
H 0.196 4.295 4.764
H -2.003 1.816 4.070
H -1.982 0.266 2.246
H 0.633 1.619 1.213
H 2.307 -0.137 -2.414
H 2.291 -1.780 -4.275
H 0.471 -3.460 -4.424
H -1.314 -3.478 -2.714
H -1.293 -1.837 -0.861

## CC(=O)NC1[C@H]2CCCC[C@H]12, C9H15NO

Rotational constants (GHz): 2.561, 0.605, 0.554

26
C9H15NO
C 3.119 -0.681 0.552
C 2.963 0.802 0.336
O 3.781 1.614 0.728
N 1.828 1.204 -0.315
C 0.889 0.341 -0.954
C -0.057 -0.534 -0.169
C -0.614 -0.635 1.225
C -2.126 -0.248 1.066
C -2.674 -0.354 -0.383
C -1.888 0.489 -1.446
C -0.554 0.736 -0.795
H 2.307 -1.063 1.170
H 4.071 -0.852 1.042
H 3.088 -1.219 -0.395
H 1.795 2.189 -0.521
H 1.217 -0.109 -1.886
H -0.318 -1.393 -0.780
H -0.507 -1.641 1.634
H -0.124 0.056 1.911
H -2.264 0.777 1.414
H -2.743 -0.873 1.712
H -3.724 -0.061 -0.375
H -2.654 -1.403 -0.683
H -2.408 1.420 -1.673
H -1.799 -0.075 -2.375
H -0.607 1.514 -0.040

## CC(=O)N[C@@H]1[C@H]2CCCC[C@H]21, C9H15NO

Rotational constants (GHz): 2.666, 0.596, 0.529

26
C9H15NO
C -2.631 -3.090 -1.179
C -1.643 -1.951 -1.245
O -1.343 -1.410 -2.293
N -1.106 -1.569 -0.052
C -0.075 -0.584 0.009
C -0.006 0.280 1.228
C 1.327 0.674 1.820
C 2.283 1.267 0.787
C 1.591 2.372 -0.001
C 0.457 1.813 -0.857
C -0.453 0.866 -0.094
H -3.502 -2.830 -1.773
H -2.940 -3.327 -0.163
H -2.173 -3.971 -1.625
H -1.291 -2.129 0.761
H 0.855 -0.864 -0.472
H -0.796 0.107 1.948
H 1.784 -0.184 2.319
H 1.147 1.430 2.589
H 2.633 0.492 0.100
H 3.166 1.654 1.297
H 2.305 2.897 -0.636
H 1.189 3.105 0.705
H 0.877 1.286 -1.717
H -0.139 2.632 -1.259
H -1.516 1.034 -0.196